# Conformers (calculated, isolated molecules, atoms numbered as in the SMILES, hydrogens last, machine-learned potential, ±0.1 kcal/mol)

## CCC(=O)N(C)CS

conformer: shape, energy above the lowest (kcal/mol)
- 1: C1-C2-C3-O4 -5°; C2-C3-N5-C6 18°; C3-N5-C7-S8 -78°; N5-C7-S8-H19 73°, 0.00
- 2: C1-C2-C3-O4 90°; C2-C3-N5-C6 18°; C3-N5-C7-S8 -78°; N5-C7-S8-H19 72°, 0.73
- 3: C1-C2-C3-O4 -102°; C2-C3-N5-C6 21°; C3-N5-C7-S8 -78°; N5-C7-S8-H19 72°, 1.05
- 4: C1-C2-C3-O4 -2°; C2-C3-N5-C6 15°; C3-N5-C7-S8 -87°; N5-C7-S8-H19 -81°, 1.60
- 5: C1-C2-C3-O4 1°; C2-C3-N5-C6 175°; C3-N5-C7-S8 91°; N5-C7-S8-H19 -70°, 1.64

## CCC(=O)N(C)Cc1ccc(C#N)cc1

- 1: C1-C2-C3-O4 -4°; C2-C3-N5-C6 11°; C3-N5-C7-C8 -93°; N5-C7-C8-C9 -106°, 0.00
- 2: C1-C2-C3-O4 94°; C2-C3-N5-C6 9°; C3-N5-C7-C8 -94°; N5-C7-C8-C9 71°, 0.68
- 3: C1-C2-C3-O4 92°; C2-C3-N5-C6 9°; C3-N5-C7-C8 -96°; N5-C7-C8-C9 65°, 0.68
- 4: C1-C2-C3-O4 -2°; C2-C3-N5-C6 -177°; C3-N5-C7-C8 -93°; N5-C7-C8-C9 20°, 0.89
- 5: C1-C2-C3-O4 -102°; C2-C3-N5-C6 9°; C3-N5-C7-C8 -98°; N5-C7-C8-C9 -116°, 0.96